## Molecules in contact, calculated (isolated molecules, best geometry found, against the relaxed molecules far apart, from a machine-learned potential, ±0.1 kcal/mol)

pair                    binding energy (kcal/mol)  closest contact
N#CC[C@@H](O)Cl with N  11.4                       H···N 1.80 Å
CSC with C=CC=O         4.6                        H···O 2.52 Å